Bond dissociation enthalpy by substituent (calculated, gas phase, 298.15 K, from a machine-learned potential, ±1.9 kJ/mol)

substituent: molecule; product; bond dissociation enthalpy (kJ/mol)
vinyl: C=CCSCOC(C)=O; [CH2]C=C + CC(=O)OC[S]; 249.9
4-nitrophenyl: CC(=O)OCSCc1ccc([N+](=O)[O-])cc1; CC(=O)OC[S] + [CH2]c1ccc([N+](=O)[O-])cc1; 262.4
4-pyridyl: CC(=O)OCSCc1ccncc1; CC(=O)OC[S] + [CH2]c1ccncc1; 267.2
mercapto: CC(=O)OCSCS; CC(=O)OC[S] + [CH2]S; 285.2
carbamoyl: CC(=O)OCSCC(N)=O; CC(=O)OC[S] + [CH2]C(N)=O; 301.3

silyl: NCCC([SiH3])CO; NC[CH]C([SiH3])CO + [H]; 397.5
4-fluorophenyl: NCCC(CO)c1ccc(F)cc1; NC[CH]C(CO)c1ccc(F)cc1 + [H]; 409.6
H: NCCCCO; NC[CH]CCO + [H]; 410.9
2-oxopropyl: CC(=O)CC(CO)CCN; CC(=O)CC([CH]CN)CO + [H]; 414.5
acetamido: CC(=O)NC(CO)CCN; CC(=O)NC([CH]CN)CO + [H]; 416.2